**Computed reaction thermochemistry (isolated molecules, 298.15 K, ±4 kJ/mol)**

| reaction | type | heat of reaction (kJ/mol) | ΔG (kJ/mol) |
| --- | --- | --- | --- |
| O=C(CC1COCOC1C(=NO)[N+](=O)[O-])c1nnon1 + ClCl (chlorine) → O=C(CC1COCOC1(Cl)C(=NO)[N+](=O)[O-])c1nnon1 + Cl (hydrogen chloride) | chlorination of a saturated carbon | -117.5 | -112.7 |
| O=C(CC1COCOC1C(=NO)[N+](=O)[O-])c1nnon1 + C#N (hydrogen cyanide) → N#CC(O)(CC1COCOC1C(=NO)[N+](=O)[O-])c1nnon1 | addition of hydrogen cyanide to the carbonyl group | -29.9 | 17.3 |
| O=C(CC1COCOC1C(=NO)[N+](=O)[O-])c1nnon1 + O (water) → O=[N+]([O-])C(=NO)C1OCOCC1CC(O)(O)c1nnon1 | hydration of the carbonyl group | -19.2 | 33.0 |
| O=C(CC1COCOC1C(=NO)[N+](=O)[O-])c1nnon1 + NO (hydroxylamine) → O=[N+]([O-])C(=NO)C1OCOCC1CC(=NO)c1nnon1 + O (water) | oxime formation | -44.7 | -34.7 |
| O=C(CC1COCOC1C(=NO)[N+](=O)[O-])c1nnon1 + [H][H] (hydrogen) → O=C(CC1COCOC1C(NO)[N+](=O)[O-])c1nnon1 | hydrogenation of the C=N bond | -104.9 | -68.9 |
| O=C(CC1COCOC1C(=NO)[N+](=O)[O-])c1nnon1 + C (methane) → CCC1COCOC1C(=NO)[N+](=O)[O-] + O=Cc1nnon1 | exchange of groups with methane | 45.4 | 31.5 |
| O=C(CC1COCOC1C(=NO)[N+](=O)[O-])c1nnon1 + CN (methylamine) → CN=C(CC1COCOC1C(=NO)[N+](=O)[O-])c1nnon1 + O (water) | imine formation with methylamine | -14.1 | -7.6 |
| O=C(CC1COCOC1C(=NO)[N+](=O)[O-])c1nnon1 + 3 [H][H] (hydrogen) → NC(=NO)C1OCOCC1CC(=O)c1nnon1 + 2 O (water) | reduction of the nitro group with hydrogen | -533.9 | -519.1 |
| O=C(CC1CSCN1C=NO)c1cccnc1 + OO (hydrogen peroxide) → O=C(CC1CS(=O)CN1C=NO)c1cccnc1 + O (water) | oxidation of the sulfur atom with hydrogen peroxide | -214.5 | -209.3 |
| O=C(CC1CSCN1C=NO)c1cccnc1 + ClCl (chlorine) → O=C(CC1CSCN1C=NO)c1cncc(Cl)c1 + Cl (hydrogen chloride) | chlorination of the aromatic ring | -117.6 | -114.6 |
| O=C(CC1CSCN1C=NO)c1cccnc1 + ClCl (chlorine) → O=C(c1cccnc1)C(Cl)C1CSCN1C=NO + Cl (hydrogen chloride) | chlorination of a saturated carbon | -108.0 | -106.3 |
| O=C(CC1CSCN1C=NO)c1cccnc1 + C (methane) → Cc1cccnc1 (3-methylpyridine) + O=CCC1CSCN1C=NO | exchange of groups with methane | 41.0 | 24.6 |
| O=C(CC1CSCN1C=NO)c1cccnc1 + ClCl (chlorine) → O=C(CC1CSCN1C=NO)c1cccnc1Cl + Cl (hydrogen chloride) | chlorination of the aromatic ring | -110.6 | -107.5 |
| O=C(CC1CSCN1C=NO)c1cccnc1 + CO (methanol) → COC(O)(CC1CSCN1C=NO)c1cccnc1 | addition of methanol to the carbonyl group | -34.2 | 23.6 |
| O=C(CC1CSCN1C=NO)c1cccnc1 + C (methane) → CCC1CSCN1C=NO + O=Cc1cccnc1 (3-formylpyridine) | exchange of groups with methane | 39.1 | 24.5 |
| O=C(CC1CSCN1C=NO)c1cccnc1 + [H][H] (hydrogen) → ON=CN1CSCC1CC(O)c1cccnc1 | hydrogenation of the C=O bond | -58.9 | -21.7 |